Reaction enthalpies from bond strengths, calculated (isolated molecules, 298.15 K, bond dissociation enthalpies in kJ/mol, ±2 kJ/mol):

CC(=O)OCCOC(C)=O + O → CC(=O)OCO + COC(C)=O: ΔH 34.3 kJ/mol
  broken: C-C in CC(=O)OCCOC(C)=O 374.9, O-H in O 496.4
  formed: C-O in CC(=O)OCO 421.3, C-H in COC(C)=O 415.7